Electron affinities of radicals (computed, isolated molecules, 298.15 K, ±3 kJ/mol):

radical: anion | electron affinity (kJ/mol)
COC(=O)[CH]C(N)(C#N)c1ccc(N)cc1: COC(=O)[CH-]C(N)(C#N)c1ccc(N)cc1 | 232.7
COC(=O)CC([NH])(C#N)c1ccc(N)cc1: COC(=O)CC([NH-])(C#N)c1ccc(N)cc1 | 195.2
COC(=O)CC(N)(C#N)c1ccc([NH])cc1: COC(=O)CC(N)(C#N)c1ccc([NH-])cc1 | 197.8